Geometry and vibrations, calculated (isolated molecules, Å, at the energy minimum):

N[C@H]1C[C@@H](Cl)[C@@H](Cl)CN1, C5H10Cl2N2

19
C5H10Cl2N2
C -0.6033 0.8540 0.6384
H -2.3946 0.3366 1.4418
C 0.2707 0.4273 -1.5770
C 0.9901 -0.8434 -1.1189
N -0.9079 0.7471 -0.7922
C 1.3194 -0.7089 0.3578
H -1.5996 0.0159 -0.9251
H 0.0788 1.7052 0.7339
H 0.3848 -0.2216 2.2276
H 1.8952 -1.0173 -1.6956
Cl -0.0653 -2.2564 -1.4291
N -1.7701 1.1334 1.4361
Cl 2.1624 -2.1518 0.9838
H 2.0440 0.1026 0.4406
H -2.2773 1.9139 1.0403
H -0.5921 -1.2379 1.1643
H 0.9762 1.2594 -1.4941
H -0.0062 0.3308 -2.6246
C 0.0947 -0.3889 1.1920

Harmonic vibrations (cm^-1): 95, 142, 177, 211, 252, 299, 341, 358, 397, 475, 510, 545, 590, 751, 777, 837, 858, 880, 936, 954, 999, 1005, 1105, 1119, 1141, 1180, 1205, 1233, 1246, 1275, 1287, 1328, 1337, 1378, 1382, 1394, 1429, 1481, 1486, 1499, 1664, 3017, 3031, 3051, 3067, 3111, 3115, 3119, 3490, 3499, 3589
Zero-point energy: 416.6 kJ/mol
Entropy at 298.15 K (vibrations below 60 cm^-1 counted as 60): 388.8 J/(mol K)
Rotational constants (GHz): 1.525, 0.936, 0.708

N[C@H]1C[C@@H](Cl)CN1C(=O)Oc1nccc([N+](=O)[O-])n1, C9H10ClN5O4

29
C9H10ClN5O4
C 0.0386 -4.3388 1.3584
H 2.1430 2.5320 -0.5417
O -0.8685 -0.7132 -0.1062
H -0.5709 1.3348 -2.4360
O 3.1777 -3.2158 0.1229
H -2.3330 3.2215 -0.8351
C -1.1382 1.5668 -1.5328
C 0.2436 2.7413 0.1334
C -0.2276 3.6999 -0.9579
C -1.2517 -3.8271 1.3857
Cl -1.9694 3.6581 -3.0953
C -0.1906 0.3630 0.4407
N 2.3876 -3.9525 0.6721
O 0.3993 0.3025 1.4913
C -1.4882 3.0493 -1.4983
C 0.9719 -3.4988 0.7841
N -1.5584 -2.6144 0.9205
N -0.3161 1.4471 -0.3357
H 0.5240 3.7387 -1.7486
H -2.0087 0.9199 -1.4858
H 1.9377 2.1263 1.0321
H -2.0690 -4.4023 1.7980
H 0.3004 -5.3098 1.7413
C -0.5478 -1.9271 0.4163
H -0.3849 4.7066 -0.5835
N 0.7175 -2.3077 0.2993
O 2.6333 -5.0513 1.1514
H -0.2147 2.9684 1.0963
N 1.6629 2.7826 0.3130

Harmonic vibrations (cm^-1): 16, 21, 27, 50, 75, 100, 106, 127, 163, 186, 221, 230, 260, 278, 346, 371, 384, 442, 453, 463, 466, 485, 535, 570, 591, 651, 697, 704, 759, 766, 788, 831, 836, 862, 875, 884, 922, 943, 967, 996, 1011, 1012, 1040, 1086, 1100, 1123, 1155, 1180, 1206, 1206, 1223, 1252, 1281, 1289, 1311, 1325, 1356, 1373, 1376, 1379, 1393, 1443, 1463, 1487, 1495, 1530, 1603, 1617, 1659, 1672, 1800, 3050, 3059, 3074, 3103, 3144, 3150, 3198, 3262, 3507, 3596
Zero-point energy: 556.5 kJ/mol
Entropy at 298.15 K (vibrations below 60 cm^-1 counted as 60): 557.5 J/(mol K)
Rotational constants (GHz): 0.751, 0.147, 0.137

N[C@H]1C[C@](F)(N(O)CCO)C[C@H]1CS[C@@H]1CCC[C@@H]1F, C13H24F2N2O2S

44
C13H24F2N2O2S
C 0.3189 0.6139 -2.5744
H 1.5219 -0.4727 4.1745
O 2.5542 0.4070 -3.1905
H 1.5567 -1.5258 -6.3949
H 0.8863 1.8885 4.2359
C -1.6371 0.1001 -1.2163
H 0.6285 0.7138 6.3439
N -2.1525 1.4457 -0.9791
H -2.5830 1.5139 -0.0663
C 0.1367 1.1035 4.3071
H -0.4473 -1.3587 6.3583
H 0.5896 1.7473 -0.7867
H -1.3475 -0.4284 1.5182
H 1.1449 0.6669 -5.2671
C 0.9655 -0.2834 -4.7527
H -0.9564 1.4478 6.1330
H -2.3802 -0.6843 -1.0344
H -1.7042 0.5304 -3.3718
C -0.5028 -1.1973 4.1780
C -1.0896 0.0106 -2.6382
H -0.1113 -1.1983 -0.4888
S 1.0098 -0.2396 1.9475
H -0.7631 1.2227 1.2441
F -1.0021 1.5659 3.6372
H -1.9413 -0.6878 5.7394
H 2.8663 -1.1367 -5.2697
C -0.5387 0.1694 1.0966
C 1.8080 -1.3949 -5.3441
N 1.2608 -0.1708 -3.3236
H -2.8657 1.6726 -1.6593
C 0.6843 0.7069 -1.0931
C -0.2636 0.7197 5.7176
H 2.4558 1.3227 -3.4918
O 1.5395 -2.6246 -4.7002
H 1.6362 -2.4536 -3.7583
H -0.1426 -2.2229 4.1579
H -1.0126 -1.0375 -2.9260
F 0.3006 1.9158 -3.1284
H 1.7016 0.3742 -0.9127
C -0.8635 -0.7027 5.5963
C 0.5711 -0.2184 3.6956
H -1.3726 -1.1382 3.5265
C -0.3729 -0.1410 -0.3803
H -0.0866 -0.5415 -4.8589

Harmonic vibrations (cm^-1): 8, 23, 31, 38, 50, 63, 82, 95, 112, 141, 154, 160, 182, 206, 246, 252, 269, 282, 291, 294, 355, 360, 377, 418, 423, 434, 456, 473, 493, 515, 543, 551, 614, 671, 721, 731, 744, 777, 783, 799, 834, 846, 869, 873, 896, 902, 904, 922, 934, 946, 963, 966, 1004, 1006, 1020, 1036, 1055, 1062, 1080, 1096, 1114, 1123, 1133, 1140, 1162, 1176, 1184, 1208, 1217, 1234, 1242, 1250, 1258, 1262, 1272, 1280, 1294, 1296, 1305, 1319, 1330, 1344, 1348, 1359, 1364, 1376, 1383, 1386, 1397, 1403, 1413, 1434, 1439, 1472, 1482, 1482, 1487, 1489, 1496, 1516, 1518, 1662, 2994, 3014, 3029, 3035, 3045, 3056, 3063, 3066, 3073, 3080, 3088, 3107, 3110, 3111, 3120, 3123, 3125, 3130, 3136, 3156, 3504, 3590, 3682, 3796
Zero-point energy: 991.2 kJ/mol
Entropy at 298.15 K (vibrations below 60 cm^-1 counted as 60): 638.3 J/(mol K)
Rotational constants (GHz): 0.689, 0.121, 0.115

N[C@H]1C[C@@](F)(N(O)CCO)C[C@H]1CS[C@H]1CCC[C@H]1F, C13H24F2N2O2S

44
C13H24F2N2O2S
H 1.2568 1.0063 -3.2207
C 0.1538 1.0733 -0.1874
C -0.9523 -3.8535 3.3335
F 2.4448 0.4568 -0.3779
H -1.1550 -1.7895 4.0824
C -1.5967 -3.1863 1.0603
H 2.4312 5.3512 0.3733
H 3.0643 2.9354 0.3726
H 3.6426 1.9233 -1.6346
O 2.9960 2.4489 -2.1288
C 2.1450 3.2839 -0.1117
C -1.5721 -2.4475 3.3234
F -2.9739 -3.3690 0.9738
H -2.4638 -1.1897 -0.7359
C -0.5479 -0.1844 -0.6954
C 1.4003 1.1569 -1.0563
H -1.2249 -3.1238 0.0381
H 1.3151 3.1649 0.5827
H -2.1987 0.6028 -2.8094
C -1.9921 -0.3301 -0.2552
H 0.4053 1.0339 0.8692
H -2.6507 -2.4994 3.4712
H -0.2262 -1.7504 1.7983
N 1.8392 2.4921 -1.3014
C -1.2967 -1.9531 1.9032
C -0.9906 -4.3326 1.8621
N -1.2452 0.9378 -2.7649
C 1.0942 0.3827 -2.3452
H 0.0771 -3.8079 3.6859
H 3.0918 4.8737 -1.1975
O 1.0467 5.1940 -1.0900
H -2.5556 0.5611 -0.5354
H -0.4753 1.9426 -0.3782
H -0.9715 1.1627 -3.7120
S -2.2350 -0.4617 1.5318
C -0.3570 -0.0876 -2.2174
H 1.7696 -0.4688 -2.4024
H -0.4958 -1.0654 -2.6909
H 0.0102 -4.5504 1.4918
H -1.4913 -4.5254 3.9967
H -1.5958 -5.2250 1.7182
H 0.8036 4.5327 -1.7456
H 0.0233 -1.0574 -0.3638
C 2.2531 4.7418 -0.5106

Harmonic vibrations (cm^-1): 12, 23, 36, 41, 42, 63, 76, 90, 112, 140, 155, 174, 195, 224, 248, 253, 277, 291, 323, 327, 345, 356, 377, 396, 425, 438, 458, 464, 482, 514, 546, 551, 599, 685, 707, 724, 770, 778, 781, 783, 827, 839, 859, 878, 883, 904, 908, 927, 934, 941, 960, 964, 997, 1005, 1026, 1041, 1059, 1070, 1084, 1100, 1119, 1127, 1135, 1138, 1169, 1172, 1194, 1209, 1219, 1225, 1241, 1259, 1260, 1265, 1276, 1281, 1284, 1296, 1311, 1319, 1342, 1344, 1349, 1357, 1365, 1375, 1384, 1390, 1396, 1402, 1413, 1433, 1442, 1470, 1478, 1480, 1480, 1486, 1499, 1517, 1518, 1662, 2998, 3008, 3021, 3030, 3036, 3042, 3064, 3066, 3072, 3076, 3083, 3087, 3096, 3107, 3110, 3120, 3123, 3133, 3140, 3142, 3505, 3589, 3683, 3793
Zero-point energy: 991.1 kJ/mol
Entropy at 298.15 K (vibrations below 60 cm^-1 counted as 60): 636.0 J/(mol K)
Rotational constants (GHz): 0.577, 0.138, 0.135

N[C@H]1C[C@@](F)(N(O)CCO)C[C@H]1CS[C@H]1CCC[C@@H]1F, C13H24F2N2O2S

44
C13H24F2N2O2S
H 1.9547 2.3164 0.6539
H 0.1063 0.5436 -1.9467
C 0.8276 0.5872 -0.0368
C -1.6419 5.3440 -0.2975
C -0.6630 4.6508 0.6237
H 2.7780 -4.0614 -0.4933
O -2.1340 3.3510 1.8478
H -0.3776 -1.6301 2.4063
H -0.8646 -1.5482 0.7131
H 0.3170 4.6170 0.1510
H 0.7292 -2.0599 -1.2659
H -1.3069 6.3594 -0.4985
C -0.6033 1.0550 1.8153
F -0.9570 -3.5717 -2.0821
C -0.0691 2.4035 1.3348
O -1.7208 4.6803 -1.5464
H -0.7622 1.0693 2.8899
H -0.5356 -5.9833 -1.3504
F 0.5911 3.0147 2.4135
C -0.3353 -3.8803 -0.8655
H -1.0757 -3.7213 -0.0840
C 0.9021 -2.9889 -0.7283
H 1.7654 0.1537 -0.3821
H 2.6278 -3.2744 -2.0542
H -2.8990 2.9607 1.4187
H -1.0531 0.7636 -0.8407
C -0.0318 -1.3952 1.3994
H -1.8085 3.7447 -1.3416
H -0.5754 5.1691 1.5796
C 0.2045 -5.2911 -0.9549
C 2.0759 -3.8239 -1.2947
C 1.4433 -5.1160 -1.8319
H 1.3287 0.1431 1.9836
H 0.4897 -5.6161 0.0477
H 2.1240 -5.9633 -1.7840
N -0.1975 0.2534 -1.0262
C 0.4455 0.0445 1.3464
H -2.6240 5.3980 0.1796
H -1.5621 0.8465 1.3369
H 1.1372 -4.9868 -2.8695
H 0.8254 2.6851 -0.6573
C 0.9708 2.0915 0.2431
N -1.1079 3.2697 0.8431
S 1.2622 -2.6038 1.0050

Harmonic vibrations (cm^-1): 12, 16, 33, 39, 55, 72, 80, 101, 121, 141, 167, 198, 210, 225, 232, 252, 258, 271, 286, 291, 322, 336, 373, 394, 412, 429, 431, 468, 493, 530, 540, 548, 587, 637, 682, 731, 756, 776, 799, 816, 841, 858, 864, 867, 880, 897, 910, 922, 932, 937, 948, 951, 990, 998, 1032, 1046, 1070, 1071, 1074, 1092, 1094, 1108, 1112, 1140, 1159, 1168, 1178, 1201, 1211, 1214, 1233, 1236, 1256, 1260, 1272, 1278, 1292, 1300, 1302, 1314, 1324, 1341, 1349, 1358, 1364, 1367, 1374, 1375, 1380, 1399, 1404, 1432, 1439, 1456, 1477, 1480, 1481, 1487, 1494, 1512, 1521, 1663, 3031, 3038, 3046, 3053, 3054, 3058, 3059, 3067, 3067, 3086, 3102, 3105, 3110, 3112, 3118, 3121, 3123, 3127, 3130, 3136, 3492, 3575, 3797, 3826
Zero-point energy: 990.2 kJ/mol
Entropy at 298.15 K (vibrations below 60 cm^-1 counted as 60): 635.9 J/(mol K)
Rotational constants (GHz): 0.681, 0.126, 0.117

N[C@H]1C[C@H](F)[C@H]2[C@H]1NC[C@@H]2/N=C/c1cccnn1, C12H16FN5

34
C12H16FN5
H 3.8829 -1.8964 0.4156
C -2.2791 2.4650 -1.9063
H -3.4811 3.1001 -3.5740
H -2.3159 1.3997 -2.0787
C -0.1479 0.0295 0.9492
C 1.0872 -1.9000 1.4552
C 1.9749 -2.9480 0.7925
C 2.2283 -0.6541 -0.1788
N -0.2529 -2.2053 1.9390
C -1.0752 -0.9941 1.6558
C 0.8336 -0.9336 0.3187
H 1.6952 -1.3900 2.2137
N 1.1583 -3.7931 -0.0717
H -3.2337 5.5153 -2.9405
H 0.3420 -4.0990 0.4446
H -1.8863 -1.2452 0.9718
H -0.2497 -2.3987 2.9294
N -1.4657 4.2630 -0.5296
H 0.3655 0.6621 1.6835
C -2.9046 3.3877 -2.7072
C -2.7686 4.7328 -2.3575
C -0.8472 2.0784 0.1215
H -0.2965 2.5857 0.9174
H 3.0688 -2.4867 -1.0355
H 2.5522 -3.5169 1.5269
N -2.0748 5.1573 -1.3067
N -0.8858 0.8154 -0.0130
H -1.5124 -0.5821 2.5651
C 2.9111 -2.0384 -0.0559
H 1.6719 -4.6136 -0.3615
H 2.2853 -0.2260 -1.1766
H 0.3150 -1.4874 -0.4686
F 2.8666 0.2529 0.6757
C -1.5616 2.9638 -0.8136

Harmonic vibrations (cm^-1): 23, 43, 45, 84, 98, 118, 127, 186, 207, 238, 259, 278, 303, 344, 346, 374, 434, 474, 501, 540, 552, 582, 598, 637, 683, 708, 764, 775, 819, 825, 840, 862, 874, 890, 921, 941, 965, 973, 988, 996, 1021, 1024, 1029, 1048, 1063, 1064, 1098, 1103, 1117, 1145, 1163, 1171, 1172, 1192, 1206, 1234, 1242, 1246, 1269, 1291, 1299, 1320, 1326, 1341, 1351, 1372, 1389, 1392, 1403, 1420, 1427, 1449, 1452, 1468, 1477, 1521, 1599, 1628, 1638, 1699, 2983, 3000, 3015, 3048, 3059, 3065, 3069, 3096, 3109, 3125, 3192, 3207, 3221, 3495, 3556, 3592
Zero-point energy: 741.2 kJ/mol
Entropy at 298.15 K (vibrations below 60 cm^-1 counted as 60): 527.0 J/(mol K)
Rotational constants (GHz): 0.997, 0.179, 0.171